Bonds broken and formed (calculated, isolated molecules, 298.15 K, bond dissociation enthalpies in kJ/mol, ±3 kJ/mol)

COC(=O)c1cc(SC)cc(-c2ccccc2)c1 + CCl -> C + COC(=O)c1cc(SC)cc(-c2cccc(Cl)c2)c1; broken H-C in COC(=O)c1cc(SC)cc(-c2ccccc2)c1 471.4, C-Cl in CCl 349.7; formed H-C in C 438.0, C-Cl in COC(=O)c1cc(SC)cc(-c2cccc(Cl)c2)c1 405.3; ΔH 821.1 - 843.3 = -22.2 kJ/mol

COc1cc(C#N)cc(C(C)C)c1 + [H][H] -> C + CC(C)c1cc(O)cc(C#N)c1; broken C-O in COc1cc(C#N)cc(C(C)C)c1 282.3, H-H in [H][H] 435.4; formed C-H in C 438.0, O-H in CC(C)c1cc(O)cc(C#N)c1 374.8; ΔH 717.7 - 812.8 = -95.1 kJ/mol

COc1cc(NC(C)=O)cc([N+](=O)[O-])c1 + O -> COO + CC(=O)Nc1cccc([N+](=O)[O-])c1; broken O-C in COc1cc(NC(C)=O)cc([N+](=O)[O-])c1 432.1, O-H in O 496.4; formed O-O in COO 184.3, C-H in CC(=O)Nc1cccc([N+](=O)[O-])c1 474.3; ΔH 928.5 - 658.6 = 269.9 kJ/mol